Calculated electron affinities of radicals (isolated molecules, 298.15 K, machine-learned potential, ±0.4 kcal/mol)

| radical | anion | electron affinity (kcal/mol) |
| --- | --- | --- |
| CC(C[NH])N=[N+]=[N-] | CC(C[NH-])N=[N+]=[N-] | 27.5 |